# Bonds broken and formed, calculated (gas phase, 298.15 K, bond dissociation enthalpies in kJ/mol, machine-learned potential, ±2 kJ/mol)

C=CCCCCCCl + hydrogen sulfide, S → SCCCl + C=CCCC; broken C-C in C=CCCCCCCl 372.8, S-H in hydrogen sulfide, S 380.5; formed C-S in SCCCl 311.2, C-H in C=CCCC 424.7; ΔH 753.3 - 735.9 = 17.4 kJ/mol

C#CCC(N)CC(N)=O + water, O → hydroxymethylacetylene, C#CCO + NCCC(N)=O; broken C-C in C#CCC(N)CC(N)=O 306.1, O-H in water, O 496.4; formed C-O in hydroxymethylacetylene, C#CCO 337.1, C-H in NCCC(N)=O 386.4; ΔH 802.5 - 723.5 = 79.0 kJ/mol